## Computed electron affinities of radicals (gas phase, 298.15 K, ±2 kJ/mol)

{"radical": "C[CH]S(=O)(=O)NCCN", "anion": "C[CH-]S(=O)(=O)NCCN", "electron_affinity_kj_per_mol": 182.5}
{"radical": "C[CH]S(=O)(=O)NCC=O", "anion": "C[CH-]S(=O)(=O)NCC=O", "electron_affinity_kj_per_mol": 201.3}
{"radical": "C[CH]S(=O)(=O)NCCl", "anion": "C[CH-]S(=O)(=O)NCCl", "electron_affinity_kj_per_mol": 202.7}
{"radical": "CCS(=O)(=O)N[CH]C=O", "anion": "CCS(=O)(=O)N[CH-]C=O", "electron_affinity_kj_per_mol": 224.3}
{"radical": "CCS(=O)(=O)[N]CCN", "anion": "CCS(=O)(=O)[N-]CCN", "electron_affinity_kj_per_mol": 298.9}
{"radical": "CCS(=O)(=O)[N]CC=O", "anion": "CCS(=O)(=O)[N-]CC=O", "electron_affinity_kj_per_mol": 324.2}